Bonds broken and formed (calculated, isolated molecules, 298.15 K, bond dissociation enthalpies in kJ/mol, machine-learned potential, ±2 kJ/mol)

CC(Cl)c1ccc(N)cc1 + hydrogen chloride, Cl → CC(Cl)c1ccc(Cl)cc1 + ammonia, N: ΔH 14.0 kJ/mol
  broken: C-N in CC(Cl)c1ccc(N)cc1 437.5, Cl-H in hydrogen chloride, Cl 431.1
  formed: C-Cl in CC(Cl)c1ccc(Cl)cc1 406.0, N-H in ammonia, N 448.6

NC(F)C(=O)NCF + methane, C → CC(N)C(=O)NCF + hydrogen fluoride, F: ΔH -25.4 kJ/mol
  broken: C-F in NC(F)C(=O)NCF 413.6, C-H in methane, C 438.0
  formed: C-C in CC(N)C(=O)NCF 306.7, F-H in hydrogen fluoride, F 570.3

C#CCN=Cc1ccco1 + chlorine, ClCl → hydrogen chloride, Cl + C#CC(Cl)N=Cc1ccco1: ΔH -120.3 kJ/mol
  broken: H-C in C#CCN=Cc1ccco1 313.2, Cl-Cl in chlorine, ClCl 242.0
  formed: H-Cl in hydrogen chloride, Cl 431.1, C-Cl in C#CC(Cl)N=Cc1ccco1 244.4

COC(CSC)OC + ammonia, N → COC(N)(CSC)OC + hydrogen, [H][H]: ΔH 33.1 kJ/mol
  broken: C-H in COC(CSC)OC 394.9, N-H in ammonia, N 448.6
  formed: C-N in COC(N)(CSC)OC 375.0, H-H in hydrogen, [H][H] 435.4

CCc1ccc2cc(C(C)=O)oc2c1 + ammonia, N → acetamide, CC(N)=O + CCc1ccc2ccoc2c1: ΔH -17.7 kJ/mol
  broken: C-C in CCc1ccc2cc(C(C)=O)oc2c1 443.5, N-H in ammonia, N 448.6
  formed: C-N in acetamide, CC(N)=O 410.2, C-H in CCc1ccc2ccoc2c1 499.6